Torsional energies, computed (isolated molecules, the rest relaxed at each angle, atoms numbered as in the SMILES, hydrogens last, machine-learned potential, ±0.004 eV):

Cc1ccc(-c2ccccn2)cc1

C4-C5-C6-C7 angle (degrees): relative energy (eV)
-165: 0.001
-150: 0.000
-135: 0.027
-120: 0.082
-105: 0.143
-90: 0.172
-75: 0.144
-60: 0.084
-45: 0.028
-30: 0.000
-15: 0.001
0: 0.009
15: 0.001
30: 0.000
45: 0.028
60: 0.084
75: 0.144
90: 0.172
105: 0.143
120: 0.082
135: 0.027
150: 0.000
165: 0.001
180: 0.009

ClCCCl

Cl1-C2-C3-Cl4 angle (degrees): relative energy (eV)
-165: 0.026
-150: 0.091
-135: 0.162
-120: 0.195
-105: 0.170
-90: 0.110
-75: 0.062
-60: 0.065
-45: 0.128
-30: 0.231
-15: 0.326
0: 0.365
15: 0.326
30: 0.231
45: 0.128
60: 0.065
75: 0.062
90: 0.110
105: 0.170
120: 0.195
135: 0.162
150: 0.091
165: 0.026
180: 0.000

CO[C@@H]1CC(=O)NC1=O

C1-O2-C3-C4 angle (degrees): relative energy (eV)
-165: 0.000
-150: 0.023
-135: 0.073
-120: 0.107
-105: 0.115
-90: 0.091
-75: 0.074
-60: 0.097
-45: 0.163
-30: 0.271
-15: 0.307
0: 0.310
15: 0.280
30: 0.223
45: 0.154
60: 0.092
75: 0.086
90: 0.128
105: 0.187
120: 0.215
135: 0.177
150: 0.112
165: 0.049
180: 0.007

C#CCSC(C)=O

C2-C3-S4-C5 angle (degrees): relative energy (eV)
-165: 0.004
-150: 0.011
-135: 0.013
-120: 0.010
-105: 0.006
-90: 0.004
-75: 0.001
-60: 0.037
-45: 0.114
-30: 0.213
-15: 0.302
0: 0.356
15: 0.302
30: 0.213
45: 0.114
60: 0.037
75: 0.001
90: 0.004
105: 0.006
120: 0.010
135: 0.013
150: 0.011
165: 0.004
180: 0.000